**Geometry (computed, isolated molecules, Å, at the energy minimum)**

26
C10H11NO4
C 4.13 -0.63 0.83
H -3.69 1.26 0.48
H -1.74 4.07 1.52
H 3.65 0.09 1.49
C 1.37 -1.49 -1.42
O -0.16 2.99 -0.01
C -1.20 2.49 0.39
C -1.59 1.09 0.04
C -2.16 -1.54 -0.64
H 1.88 -2.25 -2.00
O 0.06 -1.95 -1.24
C -2.89 0.61 0.16
O 3.33 -0.83 -0.34
H 5.08 -0.26 0.48
C 2.11 -1.33 -0.11
O 1.68 -1.61 0.98
C -3.17 -0.71 -0.18
H 4.26 -1.57 1.36
C -0.86 -1.05 -0.77
H 1.41 -0.55 -1.98
H -2.74 2.69 1.74
H 0.42 0.69 -0.51
H -2.36 -2.57 -0.91
N -2.07 3.19 1.17
C -0.57 0.26 -0.43
H -4.18 -1.09 -0.10

Structure: COC(=O)COc1cccc(C(N)=O)c1